Distorted molecules: computed positions (Å) and forces (eV/Å, ±0.009); atoms in the order of the SMILES, hydrogens last

# CO[C@@H](Br)CCC(F)(F)F

Energy above the relaxed shape: 1.178 eV

atom x y z Fx Fy Fz
C1 -0.864 -2.170 1.722 1.295 -0.591 6.304
O2 -0.487 -1.326 0.799 0.529 3.215 -3.139
C3 -0.392 -0.012 1.199 2.787 -0.171 -3.392
Br4 1.342 0.293 2.250 -0.470 -0.151 -0.234
C5 -0.306 0.867 -0.128 -0.154 0.648 3.956
C6 0.667 0.425 -1.120 4.414 0.878 0.259
C7 0.691 1.373 -2.302 1.456 -3.082 -0.409
F8 0.947 2.581 -1.961 0.413 2.280 0.573
F9 1.625 0.994 -3.231 0.131 0.116 0.673
F10 -0.423 1.323 -2.956 -2.332 0.346 -0.917
H11 -1.659 -1.779 2.365 -0.594 -0.397 -0.452
H12 -0.961 -3.150 1.419 -0.845 -1.777 -1.267
H13 -0.022 -2.265 2.503 -0.724 0.061 -0.742
H14 -1.083 0.323 1.897 -1.559 0.332 1.099
H15 -1.265 0.812 -0.546 -1.632 0.038 -0.553
H16 -0.145 1.915 0.261 -0.016 -1.016 -0.758
H17 1.772 0.459 -0.705 -2.079 0.106 -0.536
H18 0.585 -0.582 -1.439 -0.618 -0.830 -0.466

# CC(=O)N/C=C/C=C/C=C\[N+](=O)[O-]

Energy above the relaxed shape: 1.603 eV

atom x y z Fx Fy Fz
C1 -4.298 1.515 2.465 -1.171 1.961 -3.933
C2 -3.098 1.832 1.548 -3.370 -0.605 3.511
O3 -2.881 2.946 1.238 0.955 3.051 -1.514
N4 -2.330 0.794 1.324 4.203 1.865 -3.183
C5 -1.149 1.018 0.527 0.366 -5.550 0.792
C6 -0.307 -0.058 0.181 -2.009 1.079 1.086
C7 0.886 0.147 -0.582 0.236 0.649 -0.738
C8 1.754 -0.815 -0.988 -1.776 -0.915 1.852
C9 2.931 -0.615 -1.658 2.539 2.696 -3.206
C10 3.934 -1.372 -2.195 -7.033 -3.072 5.303
N11 3.952 -2.817 -1.916 1.529 0.296 -0.710
O12 3.074 -3.371 -1.251 0.705 0.432 -0.616
O13 4.965 -3.368 -2.401 -1.193 -0.038 0.608
H14 -5.186 2.077 2.020 1.192 -0.620 0.792
H15 -4.152 1.804 3.433 0.598 1.002 2.427
H16 -4.544 0.520 2.438 -0.584 -2.533 0.030
H17 -2.602 -0.064 1.623 -0.564 -2.875 0.782
H18 -0.936 1.979 0.242 0.107 2.172 -0.429
H19 -0.601 -1.080 0.536 0.492 0.976 -0.460
H20 1.074 1.168 -0.934 -0.030 -0.159 0.296
H21 1.568 -1.806 -0.692 -0.440 -1.081 0.424
H22 3.030 0.446 -2.019 0.172 -0.807 0.502
H23 4.645 -1.021 -2.718 5.076 2.078 -3.613

# CC(C)c1cc(C2CCC2)n[nH]1

Energy above the relaxed shape: 1.166 eV

atom x y z Fx Fy Fz
C1 -2.673 -0.650 2.113 0.239 -0.596 -2.037
C2 -1.542 0.358 2.304 -0.863 1.436 1.502
C3 -2.110 1.754 2.013 0.035 2.016 0.197
C4 -0.350 0.204 1.412 -1.985 -1.020 2.510
C5 -0.189 0.055 0.093 0.071 0.055 -2.527
C6 1.175 -0.276 -0.117 0.116 0.569 2.950
C7 1.913 -0.421 -1.339 2.759 -1.658 -1.193
C8 1.825 0.612 -2.482 1.912 1.293 0.316
C9 1.873 -0.531 -3.561 -0.403 0.767 3.579
C10 1.412 -1.432 -2.382 -0.976 -1.789 -0.151
N11 1.818 -0.356 1.100 -1.925 0.300 -1.365
N12 0.791 -0.084 1.985 4.602 -0.881 1.416
H13 -3.538 -0.428 2.737 0.157 0.082 0.045
H14 -2.301 -1.664 2.340 -0.393 0.313 -0.265
H15 -3.021 -0.597 0.996 0.579 -0.294 1.995
H16 -1.219 0.333 3.440 -0.348 0.026 -2.215
H17 -2.994 2.059 2.612 0.398 -0.620 -0.085
H18 -2.436 1.903 0.951 0.508 -0.422 0.751
H19 -1.345 2.557 2.245 -0.693 -0.911 -0.446
H20 -0.967 0.170 -0.651 0.220 0.015 0.061
H21 3.010 -0.736 -1.078 -1.812 1.001 -0.439
H22 0.900 1.159 -2.417 -0.484 0.030 -0.212
H23 2.667 1.374 -2.451 -0.996 -0.815 -0.334
H24 1.245 -0.408 -4.375 -0.923 0.003 -1.641
H25 2.889 -0.694 -3.774 1.140 -0.415 -0.704
H26 1.743 -2.503 -2.329 -0.003 0.963 -0.020
H27 0.309 -1.476 -2.273 0.408 0.136 -0.459
H28 1.137 -0.172 2.964 -1.341 0.415 -1.230

# O=C(/C=C\c1cccs1)CO

Energy above the relaxed shape: 1.311 eV

atom x y z Fx Fy Fz
O1 -1.460 0.900 -0.253 2.191 1.415 -0.395
C2 -0.431 1.561 -0.594 -4.294 -1.663 -0.122
C3 0.895 1.042 -0.568 1.662 7.072 -2.721
C4 1.467 -0.031 -0.213 0.158 -5.774 2.953
C5 0.836 -1.237 0.426 4.043 0.119 -0.771
C6 -0.362 -1.645 0.844 -4.333 2.405 -1.504
C7 -0.491 -2.917 1.374 2.140 -0.677 0.393
C8 0.784 -3.438 1.447 -0.605 -3.462 1.336
S9 2.011 -2.572 0.793 -0.007 2.304 -0.699
C10 -0.706 2.922 -1.202 1.432 0.826 1.018
O11 -2.054 3.269 -1.259 0.152 -0.105 0.494
H12 1.700 1.855 -0.965 -2.063 -1.683 0.822
H13 2.540 -0.082 -0.229 0.258 -0.125 -0.291
H14 -1.241 -0.987 0.556 1.141 -0.882 0.777
H15 -1.345 -3.463 1.692 -0.567 0.102 0.166
H16 1.089 -4.432 1.856 -0.628 0.904 -0.371
H17 -0.019 3.634 -0.600 -1.328 -0.558 -0.659
H18 -0.316 2.972 -2.207 0.387 -0.235 -0.410
H19 -2.548 2.559 -0.819 0.260 0.015 -0.016

# C/C(=C/C(C)C)c1ccc(C)cc1

Energy above the relaxed shape: 0.497 eV

atom x y z Fx Fy Fz
C1 0.382 -2.961 -0.327 -1.389 -0.144 0.225
C2 0.433 -1.481 -0.523 -1.062 -0.445 1.743
C3 1.132 -0.903 -1.457 2.447 -0.431 -2.865
C4 1.311 0.549 -1.823 -0.299 -1.084 -0.101
C5 0.866 0.758 -3.257 -2.909 -0.637 1.031
C6 2.740 1.005 -1.645 0.301 -0.755 -0.105
C7 -0.319 -0.698 0.472 -1.215 1.043 1.028
C8 -1.727 -0.849 0.640 2.002 0.286 0.180
C9 -2.440 -0.126 1.556 -0.069 1.310 1.276
C10 -1.830 0.851 2.390 2.035 -1.005 -0.828
C11 -2.599 1.630 3.395 -0.491 -0.212 -0.327
C12 -0.402 0.994 2.261 -2.329 -0.493 -0.618
C13 0.295 0.258 1.305 0.826 -0.341 -0.183
H14 0.948 -3.484 -1.069 0.386 -0.333 -0.376
H15 -0.670 -3.330 -0.358 0.596 0.268 -0.193
H16 0.703 -3.229 0.671 0.376 -0.030 0.201
H17 1.694 -1.619 -2.138 -0.569 0.891 0.686
H18 0.643 1.067 -1.173 -0.298 0.848 0.459
H19 1.436 0.171 -3.913 0.822 -0.811 -1.017
H20 0.938 1.782 -3.520 0.055 0.964 -0.374
H21 -0.242 0.430 -3.348 1.768 0.576 -0.034
H22 3.417 0.429 -2.310 -0.324 0.180 0.453
H23 2.836 2.036 -1.929 0.102 0.599 0.020
H24 3.037 0.861 -0.609 0.280 0.112 -0.020
H25 -2.221 -1.568 0.068 -0.746 -1.010 -0.917
H26 -3.504 -0.294 1.676 -0.008 -0.011 -0.131
H27 -2.011 2.399 3.841 0.527 0.574 0.249
H28 -2.967 1.007 4.200 -0.163 -0.206 0.085
H29 -3.443 2.100 2.902 -0.258 0.087 0.099
H30 0.103 1.719 2.855 0.328 0.349 0.396
H31 1.390 0.406 1.236 -0.724 -0.139 -0.042

# CC(=O)NCC(=O)N(C)Cc1ccncc1

Energy above the relaxed shape: 4.489 eV

atom x y z Fx Fy Fz
C1 -3.146 -4.037 1.393 1.324 -3.138 1.077
C2 -2.926 -2.578 1.210 -7.263 -1.463 4.693
O3 -3.777 -1.852 1.811 2.063 -0.281 -1.030
N4 -2.096 -2.178 0.366 1.485 4.031 -1.876
C5 -1.957 -0.765 0.191 3.842 1.187 1.234
C6 -0.599 -0.582 -0.686 -9.330 7.714 5.332
O7 0.057 -1.399 -1.029 7.222 -10.737 -3.758
N8 -0.354 0.674 -0.934 2.160 5.254 -1.448
C9 -0.966 1.924 -0.346 2.060 -1.736 0.702
C10 0.929 0.960 -1.765 -3.226 9.962 6.424
C11 2.096 1.496 -0.846 -2.717 -7.441 0.900
C12 2.533 0.477 0.241 -1.363 5.921 -5.428
C13 3.559 0.939 0.878 3.261 -1.984 6.391
N14 4.175 2.135 0.828 0.817 -0.198 0.696
C15 3.779 2.936 -0.081 0.645 1.908 -2.194
C16 2.776 2.583 -1.024 0.082 5.356 -1.304
H17 -4.159 -4.435 1.056 1.357 0.966 0.482
H18 -2.956 -4.386 2.494 -0.731 1.035 -1.812
H19 -2.344 -4.624 0.868 -0.793 0.328 0.051
H20 -1.447 -2.754 -0.043 1.746 -1.417 -1.149
H21 -1.725 -0.178 1.205 -0.673 -1.585 -1.857
H22 -2.749 -0.230 -0.267 -1.043 -0.102 -0.443
H23 -1.901 1.683 0.093 -0.718 -0.077 0.447
H24 -0.258 2.336 0.435 -0.860 -0.369 -0.836
H25 -1.112 2.637 -1.117 -0.042 0.605 -0.734
H26 0.636 1.820 -2.417 0.262 -0.839 0.186
H27 1.108 0.196 -2.237 2.285 -7.841 -4.836
H28 2.038 -0.378 0.342 -1.722 -3.412 0.566
H29 3.916 0.306 1.821 -0.423 1.173 -2.155
H30 4.331 3.904 -0.249 -0.704 -0.993 0.549
H31 2.386 3.420 -1.748 0.998 -1.826 1.132

# C[Si](C)(C)[C@@](N)(C#N)CC=O

Energy above the relaxed shape: 0.278 eV

atom x y z Fx Fy Fz
C1 1.987 0.720 0.979 -0.215 0.192 -0.021
Si2 0.946 -0.505 0.032 -0.445 -0.426 0.983
C3 1.693 -1.003 -1.563 1.446 1.206 -0.587
C4 0.581 -2.035 1.107 0.852 1.582 -0.570
C5 -0.732 0.331 -0.397 -0.174 0.207 0.670
N6 -0.477 1.468 -1.281 0.661 -0.479 0.017
C7 -1.556 -0.730 -1.015 -0.647 -0.397 -0.037
N8 -2.164 -1.613 -1.475 0.551 0.639 0.282
C9 -1.397 0.875 0.902 -0.970 -2.861 -0.987
C10 -2.715 1.517 0.670 -1.064 1.004 0.305
O11 -3.214 1.723 -0.416 0.201 -0.215 0.517
H12 2.049 1.670 0.454 -0.012 0.074 -0.203
H13 3.009 0.352 1.092 -0.113 -0.024 0.250
H14 1.532 0.950 1.953 0.332 -0.272 -0.138
H15 1.061 -1.597 -2.187 -0.494 -0.414 -0.359
H16 2.627 -1.548 -1.393 -0.146 -0.075 0.021
H17 2.012 -0.091 -2.141 -0.386 -0.765 0.425
H18 0.177 -1.757 2.061 -0.375 -0.015 0.445
H19 1.490 -2.573 1.268 0.782 -0.252 0.249
H20 -0.037 -2.694 0.570 -1.176 -0.812 -0.514
H21 -1.349 1.865 -1.579 -0.365 0.113 -0.243
H22 0.015 1.110 -2.092 -0.090 0.335 -0.134
H23 -1.568 0.044 1.635 0.156 0.601 -0.493
H24 -0.774 1.566 1.357 1.333 1.429 0.900
H25 -3.237 1.882 1.614 0.358 -0.378 -0.777